Calculated positions (pm), displacements from the relaxed shape (pm), forces (nN, ±0.014) and work on the way back, half of force times distance (zJ), a distorted molecule. Atoms in the order of the SMILES, hydrogens last

## C[Si](C)(C)C#CCOC(F)(F)F

{"atoms": ["C", "Si", "C", "C", "C", "C", "C", "O", "C", "F", "F", "F", "H", "H", "H", "H", "H", "H", "H", "H", "H", "H", "H"],
 "positions": [[175.1, -88.5, 231.8], [143.9, -118.3, 35.4], [78.0, -309.4, 27.1], [277.6, -94.4, -74.9], [-10.8, -18.7, -11.7], [-100.6, 42.2, -30.8], [-221.4, 123.1, -79.9], [-192.9, 266.9, -60.4], [-272.6, 341.4, -89.2], [-242.7, 478.8, -62.0], [-382.7, 325.2, -10.0], [-335.3, 340.7, -225.1], [274.4, -158.7, 256.0], [185.4, 17.0, 223.3], [80.2, -126.5, 273.0], [1.5, -344.3, 95.4], [155.6, -366.3, 45.3], [47.9, -331.9, -83.5], [363.7, -138.9, -44.6], [300.9, 25.1, -59.2], [247.3, -104.8, -172.8], [-266.2, 102.8, -171.6], [-306.3, 97.9, -6.3]],
 "displacements": [[-0.5, 6.8, 12.6], [12.8, 10.4, -6.2], [-0.9, -3.5, 8.7], [5.0, -8.7, -3.4], [1.6, 3.7, -8.8], [6.2, -5.8, 1.5], [1.0, -5.5, -11.7], [-8.3, -0.4, 0.4], [10.7, -11.1, 2.3], [-5.9, 3.4, 19.4], [6.1, -15.2, -0.1], [-5.8, 5.8, -9.2], [14.0, -2.1, 6.5], [-17.2, 7.7, -10.4], [-11.8, -8.5, -12.4], [7.8, -14.1, 13.5], [-4.8, 7.5, 1.6], [-2.2, -7.1, 1.6], [3.5, 7.4, 3.3], [0.6, 5.9, 2.0], [1.1, -1.3, 2.9], [-11.4, -2.7, -2.0], [-1.7, -12.0, -7.1]],
 "forces": [[2.471, -4.846, -4.579], [-6.317, -4.615, 5.263], [-4.962, 6.19, -5.01], [0.03, 8.847, 1.376], [21.425, -13.643, 5.113], [-22.384, 15.63, -7.538], [0.54, -2.103, 8.111], [17.889, -15.636, 2.018], [-20.326, 19.203, -4.497], [0.647, -4.3, -2.021], [-1.791, -0.02, -0.343], [3.341, -0.381, 4.066], [-4.361, 3.663, -0.393], [0.724, 1.41, 1.944], [1.153, 0.617, 0.436], [-0.7, 0.84, -0.02], [6.849, -4.77, 1.366], [0.417, 0.567, 3.132], [3.94, -2.622, 0.667], [-0.712, -4.206, -0.936], [-0.291, -0.747, -3.542], [0.44, -0.114, -3.203], [1.976, 1.038, -1.405]],
 "work": [[46.0], [81.0], [30.0], [41.0], [31.0], [120.0], [41.0], [71.0], [220.0], [29.0], [5.0], [29.0], [36.0], [11.0], [12.0], [9.0], [33.0], [0.0], [2.0], [14.0], [5.0], [-1.0], [3.0]]}

Sum of the work: 868 zJ. Energy above the relaxed shape: 834 zJ